Electron affinities of radicals (calculated, gas phase, 298.15 K, from a machine-learned potential, ±0.6 kcal/mol):

| radical | anion | electron affinity (kcal/mol) |
| --- | --- | --- |
| [O]C(=O)Cc1ccnc(C(F)(F)F)n1 | O=C([O-])Cc1ccnc(C(F)(F)F)n1 | 95.2 |
| O=C(O)[CH]c1ccnc(C(F)(F)F)n1 | O=C(O)[CH-]c1ccnc(C(F)(F)F)n1 | 77.8 |
| [CH2]C(=O)NC1CNc2cc3ccccc3cc21 | [CH2-]C(=O)NC1CNc2cc3ccccc3cc21 | 41.2 |
| CC(=O)[N]C1CNc2cc3ccccc3cc21 | CC(=O)[N-]C1CNc2cc3ccccc3cc21 | 70.6 |
| CC(=O)NC1C[N]c2cc3ccccc3cc21 | CC(=O)NC1C[N-]c2cc3ccccc3cc21 | 45.8 |